## Computed isomers of C13H17NO (gas phase, 298.15 K, ±0.2 kcal/mol)

{"isomer": "NC[C@@H]1C[C@@H](c2ccccc2)CCC1=O", "relative_enthalpy_kcal_per_mol": 2.6}
{"isomer": "NC[C@@H]1C[C@H](c2ccccc2)CCC1=O", "relative_enthalpy_kcal_per_mol": 0.0}